**Isomers (calculated, gas phase, 298.15 K)**

**C11H17NO (±0.2 kcal/mol)**

| isomer | relative enthalpy (kcal/mol) |
| --- | --- |
| C#C[C@@H]1NCCC[C@@H]1[C@H](O)C1CC1 | 0.0 |
| C#C[C@@H]1NCCC[C@H]1[C@@H](O)C1CC1 | 0.3 |
| C#C[C@@H]1NCCC[C@H]1[C@H](O)C1CC1 | 1.2 |
| C#C[C@@H]1NCCC[C@@H]1[C@@H](O)C1CC1 | 3.7 |

**C3H7NO2S (±0.17 kcal/mol)**

| isomer | relative enthalpy (kcal/mol) |
| --- | --- |
| C[S@@](=O)C/C=N\O | 0.0 |
| C[S@@](=O)C/C=N/O | 0.3 |

**C10H11N7OS (±0.8 kcal/mol)**

| isomer | relative enthalpy (kcal/mol) |
| --- | --- |
| O=C(Nc1ccc2c(n1)CCNC2)Nc1nnsn1 | 0.0 |
| O=C(Nc1nnn[nH]1)[C@@H](Cc1cccnn1)[C@H]1CS1 | 53.9 |